Conformers (computed, isolated molecules, atoms numbered as in the SMILES, hydrogens last, from a machine-learned potential, ±0.1 kcal/mol)

**ClCC=C=CC[C@@H]1CO1**

conformer: shape | relative energy (kcal/mol)
- 1: Cl1-C2-C3-C4 114°; C4-C5-C6-C7 118°; C5-C6-C7-C8 140° | 0.00
- 2: Cl1-C2-C3-C4 -116°; C4-C5-C6-C7 119°; C5-C6-C7-C8 140° | 0.05
- 3: Cl1-C2-C3-C4 117°; C4-C5-C6-C7 -122°; C5-C6-C7-C8 27° | 0.11
- 4: Cl1-C2-C3-C4 -118°; C4-C5-C6-C7 120°; C5-C6-C7-C8 142° | 0.29
- 5: Cl1-C2-C3-C4 -114°; C4-C5-C6-C7 90°; C5-C6-C7-C8 19° | 0.57

18
ClCC=C=CC[C@@H]1CO1 conformer 1, 0.00 kcal/mol
Cl 3.871 1.256 -1.313
C 3.359 -0.071 -0.215
C 2.469 0.446 0.864
C 1.210 0.099 0.957
C -0.050 -0.242 1.026
C -1.157 0.514 0.340
C -1.861 -0.357 -0.662
C -3.310 -0.307 -0.835
O -2.696 -1.377 -0.108
H 2.851 -0.809 -0.826
H 4.277 -0.491 0.186
H 2.900 1.133 1.583
H -0.333 -1.123 1.591
H -0.750 1.394 -0.159
H -1.886 0.846 1.081
H -1.259 -0.697 -1.497
H -3.887 0.380 -0.230
H -3.748 -0.594 -1.782

18
ClCC=C=CC[C@@H]1CO1 conformer 2, 0.05 kcal/mol
Cl 4.133 1.413 1.161
C 3.346 -0.195 1.313
C 2.517 -0.491 0.108
C 1.217 -0.631 0.169
C -0.083 -0.745 0.250
C -1.034 0.410 0.074
C -1.950 0.177 -1.095
C -3.363 0.539 -1.046
O -2.952 -0.823 -0.897
H 2.741 -0.169 2.213
H 4.156 -0.909 1.432
H 3.032 -0.583 -0.841
H -0.523 -1.720 0.431
H -0.473 1.333 -0.073
H -1.644 0.519 0.973
H -1.469 0.122 -2.066
H -3.756 0.995 -0.145
H -3.895 0.757 -1.962

18
ClCC=C=CC[C@@H]1CO1 conformer 3, 0.11 kcal/mol
Cl 1.892 -1.636 3.633
C 0.737 -0.297 3.317
C 1.014 0.338 1.996
C 0.145 0.329 1.017
C -0.732 0.299 0.047
C -0.795 -0.796 -0.980
C -0.652 -0.294 -2.394
C 0.077 0.924 -2.732
O -1.357 0.904 -2.720
H 0.868 0.403 4.136
H -0.260 -0.722 3.350
H 1.977 0.818 1.865
H -1.455 1.102 -0.040
H -1.759 -1.305 -0.900
H -0.020 -1.538 -0.785
H -0.727 -1.061 -3.158
H 0.527 1.506 -1.937
H 0.520 1.027 -3.714

18
ClCC=C=CC[C@@H]1CO1 conformer 4, 0.29 kcal/mol
Cl -3.741 -1.456 -2.668
C -2.152 -1.763 -1.891
C -2.192 -1.405 -0.443
C -1.433 -0.468 0.067
C -0.664 0.463 0.569
C 0.723 0.217 1.100
C 1.740 1.021 0.338
C 2.888 1.631 1.002
O 1.755 2.421 0.626
H -1.953 -2.820 -2.039
H -1.417 -1.170 -2.424
H -2.884 -1.950 0.188
H -1.028 1.485 0.603
H 0.770 0.514 2.149
H 0.965 -0.844 1.033
H 1.822 0.796 -0.720
H 3.012 1.495 2.069
H 3.790 1.832 0.439

**COCCN(C)C(=O)C[C@@H]1CO1**

- 1: C1-O2-C3-C4 177°; O2-C3-C4-N5 -64°; C3-C4-N5-C6 91°; C4-N5-C7-O8 -4°; N5-C7-C9-C10 91° | 0.00
- 2: C1-O2-C3-C4 175°; O2-C3-C4-N5 -64°; C3-C4-N5-C6 -69°; C4-N5-C7-O8 -166°; N5-C7-C9-C10 176° | 0.63
- 3: C1-O2-C3-C4 178°; O2-C3-C4-N5 -64°; C3-C4-N5-C6 87°; C4-N5-C7-O8 -5°; N5-C7-C9-C10 -169° | 0.67
- 4: C1-O2-C3-C4 -176°; O2-C3-C4-N5 -174°; C3-C4-N5-C6 92°; C4-N5-C7-O8 4°; N5-C7-C9-C10 -94° | 1.27
- 5: C1-O2-C3-C4 -177°; O2-C3-C4-N5 66°; C3-C4-N5-C6 -87°; C4-N5-C7-O8 -177°; N5-C7-C9-C10 -177° | 1.56

**Cc1ccc(/C=C/[C@@H](O)C(N)=O)cc1**

- 1: C4-C5-C6-C7 173°; C6-C7-C8-O9 129°; C7-C8-O9-H23 133°; C7-C8-C10-N11 49°; C8-C10-N11-H24 -177°; hydrogen bond O9-H···O12 1.97 Å | 0.00
- 2: C4-C5-C6-C7 171°; C6-C7-C8-O9 129°; C7-C8-O9-H23 133°; C7-C8-C10-N11 50°; C8-C10-N11-H24 -15°; hydrogen bond O9-H···O12 1.97 Å | 0.06
- 3: C4-C5-C6-C7 18°; C6-C7-C8-O9 -3°; C7-C8-O9-H23 112°; C7-C8-C10-N11 67°; C8-C10-N11-H24 180°; hydrogen bond O9-H···O12 1.97 Å | 1.77
- 4: C4-C5-C6-C7 -164°; C6-C7-C8-O9 19°; C7-C8-O9-H23 37°; C7-C8-C10-N11 -134°; C8-C10-N11-H24 -173° | 1.94
- 5: C4-C5-C6-C7 169°; C6-C7-C8-O9 120°; C7-C8-O9-H23 -45°; C7-C8-C10-N11 -105°; C8-C10-N11-H24 -175° | 2.00

**Cc1ccc(/C=C\[C@@H](O)C(N)=O)cc1**

- 1: C4-C5-C6-C7 41°; C6-C7-C8-O9 131°; C7-C8-O9-H23 -51°; C7-C8-C10-N11 -105°; C8-C10-N11-H24 -10° | 0.00
- 2: C4-C5-C6-C7 -144°; C6-C7-C8-O9 132°; C7-C8-O9-H23 141°; C7-C8-C10-N11 42°; C8-C10-N11-H24 -176°; hydrogen bond O9-H···O12 2.00 Å | 0.04
- 3: C4-C5-C6-C7 123°; C6-C7-C8-O9 148°; C7-C8-O9-H23 120°; C7-C8-C10-N11 64°; C8-C10-N11-H24 -5°; hydrogen bond O9-H···O12 1.95 Å | 0.06
- 4: C4-C5-C6-C7 122°; C6-C7-C8-O9 148°; C7-C8-O9-H23 118°; C7-C8-C10-N11 66°; C8-C10-N11-H24 -177°; hydrogen bond O9-H···O12 1.95 Å | 0.07

**C=C[C@@H](CC)OC/C=C/Cc1ccccc1**

- 1: C1-C2-C3-C4 119°; C2-C3-C4-C5 -177°; C2-C3-O6-C7 70°; C3-O6-C7-C8 174°; O6-C7-C8-C9 123° | 0.00
- 2: C1-C2-C3-C4 119°; C2-C3-C4-C5 -177°; C2-C3-O6-C7 70°; C3-O6-C7-C8 176°; O6-C7-C8-C9 121° | 0.13
- 3: C1-C2-C3-C4 119°; C2-C3-C4-C5 -176°; C2-C3-O6-C7 69°; C3-O6-C7-C8 81°; O6-C7-C8-C9 9° | 0.29
- 4: C1-C2-C3-C4 121°; C2-C3-C4-C5 -175°; C2-C3-O6-C7 81°; C3-O6-C7-C8 81°; O6-C7-C8-C9 114° | 0.47
- 5: C1-C2-C3-C4 -112°; C2-C3-C4-C5 66°; C2-C3-O6-C7 82°; C3-O6-C7-C8 84°; O6-C7-C8-C9 8° | 0.90

**C=CO[C@@H](/C=C/C(=O)O)OC(F)(F)F**

- 1: C1-C2-O3-C4 179°; C2-O3-C4-C5 -58°; O3-C4-C5-C6 134°; C5-C6-C7-O8 -1°; C6-C7-O9-H21 -180° | 0.00
- 2: C1-C2-O3-C4 173°; C2-O3-C4-C5 167°; O3-C4-C5-C6 127°; C5-C6-C7-O8 0°; C6-C7-O9-H21 -180° | 0.33
- 3: C1-C2-O3-C4 5°; C2-O3-C4-C5 164°; O3-C4-C5-C6 -125°; C5-C6-C7-O8 -1°; C6-C7-O9-H21 180° | 0.39
- 4: C1-C2-O3-C4 178°; C2-O3-C4-C5 169°; O3-C4-C5-C6 -130°; C5-C6-C7-O8 -1°; C6-C7-O9-H21 -180° | 0.45
- 5: C1-C2-O3-C4 176°; C2-O3-C4-C5 169°; O3-C4-C5-C6 -127°; C5-C6-C7-O8 -179°; C6-C7-O9-H21 -180° | 0.59